## Conformers of O=C(O)[P@@H]C[SiH3], computed (isolated molecules, atoms numbered as in the SMILES, hydrogens last, ±0.1 kcal/mol)

conformer  shape                                                  energy above the lowest (kcal/mol)
1          O1-C2-O3-H7 1°; O1-C2-P4-C5 33°; C2-P4-C5-Si6 73°      0.00
2          O1-C2-O3-H7 0°; O1-C2-P4-C5 26°; C2-P4-C5-Si6 163°     0.67
3          O1-C2-O3-H7 0°; O1-C2-P4-C5 19°; C2-P4-C5-Si6 -85°     1.08
4          O1-C2-O3-H7 0°; O1-C2-P4-C5 -143°; C2-P4-C5-Si6 63°    1.19
5          O1-C2-O3-H7 -1°; O1-C2-P4-C5 -145°; C2-P4-C5-Si6 166°  1.62